## Geometry, calculated (gas phase, Å, at the energy minimum)

27
C10H14O3
O 2.519 1.262 1.046
C 0.803 -0.148 0.645
C 1.714 1.853 0.150
C -0.064 -1.382 0.734
C -0.398 1.456 -1.100
H -2.104 3.196 -2.080
C 0.552 -2.371 1.723
H 1.546 -2.687 1.404
O -1.366 0.806 -1.414
H -0.618 -1.405 -1.369
H -1.407 -0.547 2.219
H 2.491 -0.546 2.046
C 1.954 0.052 1.335
H -0.763 -2.965 -0.554
C -0.157 -2.061 -0.635
H 0.627 -1.941 2.723
C -1.464 -1.008 1.232
H -1.953 -0.320 0.547
C -1.125 3.134 -2.549
H -1.180 2.457 -3.397
H -0.077 -3.259 1.786
O -0.149 2.678 -1.609
H -0.788 4.115 -2.863
H 2.002 2.827 -0.198
H 0.835 -2.348 -0.987
C 0.646 1.060 -0.147
H -2.076 -1.907 1.310
SMILES: COC(=O)c1cocc1C(C)(C)C

20
C8H8O4
O -1.410 -1.168 -1.409
H -3.394 -0.917 -0.849
C 1.232 -0.562 -1.676
O 2.498 -0.097 -1.611
C -0.840 -0.682 -0.294
H -3.046 -2.042 -2.191
H -2.706 -2.512 -0.502
O 2.357 1.502 2.183
C -0.010 1.654 2.078
C 1.338 1.230 1.578
H 0.967 -1.126 -2.550
C 0.532 -0.226 -0.559
H 0.129 2.393 2.861
H 3.564 1.001 -0.209
H -0.543 0.788 2.464
C 1.454 0.510 0.279
H -0.616 2.059 1.269
O -1.394 -0.658 0.777
C 2.616 0.547 -0.425
C -2.728 -1.693 -1.216
SMILES: COC(=O)c1cocc1C(C)=O

19
C7H7NO4
O -0.880 3.424 -1.095
C -0.651 -1.076 -1.581
C 0.392 -0.718 0.649
H 1.180 -3.657 1.666
H 0.183 3.505 1.142
H 0.551 -2.350 2.707
H -0.597 -2.142 -1.693
H 2.141 -2.178 1.944
N 0.096 2.581 0.762
C -0.252 -0.242 -0.580
C -1.171 0.927 -2.237
O -1.209 -0.383 -2.590
H 0.431 1.771 1.264
O 0.519 -2.049 0.653
O 0.774 -0.024 1.567
C -0.599 1.094 -1.019
C 1.142 -2.587 1.827
H -1.580 1.636 -2.931
C -0.471 2.469 -0.452
SMILES: COC(=O)c1cocc1C(N)=O

15
C6H5ClO3
H -2.204 -3.192 -0.165
O 1.952 0.616 0.065
C 0.750 0.508 0.033
C -1.339 -1.142 -0.077
H -0.262 3.547 0.120
Cl -2.703 -0.117 -0.075
O -0.130 -3.010 -0.110
H 1.190 2.966 -0.744
H 1.773 -2.193 -0.033
C 0.544 2.823 0.118
O -0.095 1.543 0.052
C 0.723 -1.970 -0.054
H 1.136 2.901 1.025
C 0.054 -0.786 -0.031
C -1.390 -2.494 -0.124
SMILES: COC(=O)c1cocc1Cl

23
C8H11NO3
H 3.312 -1.544 3.145
H -3.130 0.036 -1.438
O -1.425 1.661 1.770
H 2.533 -2.680 2.008
C -1.800 1.398 0.478
C -0.311 0.954 2.002
C 0.106 0.213 -2.248
O 1.491 -1.430 -0.030
H 3.637 -1.440 1.392
H 0.186 1.274 -2.518
H -0.013 -0.371 -3.159
H -2.335 -0.206 -2.999
H 0.125 1.036 2.980
C 0.052 0.226 0.909
H -2.349 1.406 -2.262
H -2.697 1.882 0.145
C -0.939 0.519 -0.108
C 1.168 -0.724 0.894
C -2.281 0.329 -2.053
H 1.014 -0.110 -1.752
N -1.045 -0.030 -1.386
O 1.808 -0.736 2.080
C 2.894 -1.664 2.152
SMILES: COC(=O)c1cocc1N(C)C

16
C6H6O3S
S -0.574 0.647 -3.020
C -0.028 -0.525 -0.445
H -0.292 -2.517 -3.052
C 0.283 1.571 2.510
H 1.076 2.244 2.194
O 0.070 -2.675 -1.011
O -0.169 1.811 -0.049
O 0.243 0.418 1.661
C -0.188 -1.953 -2.145
C -0.260 -0.627 -1.864
H 0.366 -2.195 0.976
H -0.501 1.626 -2.109
H -0.667 2.096 2.477
C 0.002 0.689 0.371
H 0.477 1.189 3.505
C 0.163 -1.798 -0.001
SMILES: COC(=O)c1cocc1S